Bond lengths and angles of NC[C@H](CCl)C[C@H]1CO1 (calculated, gas phase, atoms numbered as in the SMILES, hydrogens last)

bond: length (Å)
- N1-C2: 1.460
- C2-C3: 1.531
- C3-C4: 1.519
- C4-Cl5: 1.789
- C3-C6: 1.529
- C6-C7: 1.499
- C7-C8: 1.460
- C8-O9: 1.432
- O9-C7: 1.440

angle: value (degrees)
- N1-C2-C3: 111.1
- C2-C3-C4: 107.7
- C2-C3-C6: 112.5
- C4-C3-C6: 113.2
- C3-C4-Cl5: 112.7
- C3-C6-C7: 114.5
- C6-C7-C8: 121.0
- C6-C7-O9: 116.2
- C8-C7-O9: 59.2
- C7-C8-O9: 59.7
- C8-O9-C7: 61.1